One bond to hydrogen stretched or pressed: calculated positions (Å) and forces (eV/Å, ±0.009); atoms in the order of the SMILES, hydrogens last

| molecule | bond | relaxed length (Å) | length (Å) | force on H, away from its neighbour (eV/Å) | energy above the relaxed shape (eV) |
| --- | --- | --- | --- | --- | --- |
| COC(=O)/C=C/C=C\C(C)(C)C | C1–H14 | 1.087 | 0.956 | 6.482 | 0.372 |

COC(=O)/C=C/C=C\C(C)(C)C:

28
positions, forces
C 1.193 4.451 -2.904 -4.549 3.085 2.864
O 0.145 3.540 -2.560 -0.132 -0.048 0.055
C 0.520 2.555 -1.723 0.008 0.037 -0.044
O 1.643 2.442 -1.295 0.027 -0.003 0.013
C -0.612 1.663 -1.420 -0.050 0.022 -0.029
C -0.445 0.614 -0.600 0.030 -0.014 0.023
C -1.517 -0.299 -0.263 0.013 -0.030 0.025
C -1.451 -1.370 0.549 -0.003 0.004 0.004
C -0.270 -1.917 1.329 -0.022 0.022 -0.025
C 0.240 -0.891 2.347 0.003 -0.009 -0.015
C -0.746 -3.154 2.092 -0.025 -0.007 0.008
C 0.865 -2.339 0.390 -0.011 -0.001 -0.002
H 0.742 5.177 -3.570 -0.056 0.051 0.052
H 1.904 3.985 -3.342 4.807 -3.179 -2.967
H 1.582 4.935 -2.012 -0.084 0.061 0.025
H -1.564 1.887 -1.881 0.014 0.000 0.005
H 0.543 0.468 -0.185 -0.010 -0.003 -0.003
H -2.474 -0.083 -0.724 -0.014 0.005 -0.010
H -2.376 -1.926 0.671 0.014 0.007 -0.006
H 0.626 0.006 1.868 -0.001 0.007 -0.003
H 1.044 -1.328 2.940 0.010 -0.006 0.011
H -0.560 -0.592 3.024 -0.011 0.003 0.010
H -1.110 -3.918 1.403 0.000 0.001 0.002
H -1.555 -2.901 2.779 0.010 0.001 -0.008
H 0.070 -3.582 2.672 0.018 -0.006 0.008
H 1.672 -2.790 0.969 0.012 -0.006 0.004
H 1.277 -1.498 -0.162 0.001 0.002 -0.003
H 0.512 -3.075 -0.333 0.000 0.005 0.004